Conformers, calculated (isolated molecules, atoms numbered as in the SMILES, hydrogens last, from a machine-learned potential, ±0.4 kJ/mol)

**CCCC(=O)NC[N+](=O)[O-]**

conformer: shape | ΔE (kJ/mol)
- 1: C1-C2-C3-C4 -66°; C2-C3-C4-O5 -44°; C3-C4-N6-C7 -172°; C4-N6-C7-N8 78°; N6-C7-N8-O9 -175° | 0.00
- 2: C1-C2-C3-C4 -69°; C2-C3-C4-O5 -21°; C3-C4-N6-C7 165°; C4-N6-C7-N8 -77°; N6-C7-N8-O9 -6° | 0.53
- 3: C1-C2-C3-C4 180°; C2-C3-C4-O5 5°; C3-C4-N6-C7 -168°; C4-N6-C7-N8 76°; N6-C7-N8-O9 -173° | 1.81
- 4: C1-C2-C3-C4 180°; C2-C3-C4-O5 -76°; C3-C4-N6-C7 -166°; C4-N6-C7-N8 78°; N6-C7-N8-O9 8° | 2.36

**CCCC(=O)NCc1ccc(C(F)(F)F)cc1**

- 1: C1-C2-C3-C4 65°; C2-C3-C4-O5 54°; C3-C4-N6-C7 175°; C4-N6-C7-C8 -89°; N6-C7-C8-C9 -105° | 0.00
- 2: C1-C2-C3-C4 -64°; C2-C3-C4-O5 -58°; C3-C4-N6-C7 -175°; C4-N6-C7-C8 88°; N6-C7-C8-C9 -73° | 0.10
- 3: C1-C2-C3-C4 65°; C2-C3-C4-O5 58°; C3-C4-N6-C7 174°; C4-N6-C7-C8 -88°; N6-C7-C8-C9 72° | 0.29
- 4: C1-C2-C3-C4 176°; C2-C3-C4-O5 -54°; C3-C4-N6-C7 178°; C4-N6-C7-C8 -91°; N6-C7-C8-C9 -110° | 3.63
- 5: C1-C2-C3-C4 180°; C2-C3-C4-O5 -9°; C3-C4-N6-C7 173°; C4-N6-C7-C8 -86°; N6-C7-C8-C9 77° | 4.28

**CCCC(=O)NCc1ccc(N)cc1**

- 1: C1-C2-C3-C4 -67°; C2-C3-C4-O5 -45°; C3-C4-N6-C7 -177°; C4-N6-C7-C8 97°; N6-C7-C8-C9 -63° | 0.00
- 2: C1-C2-C3-C4 -65°; C2-C3-C4-O5 -42°; C3-C4-N6-C7 173°; C4-N6-C7-C8 -89°; N6-C7-C8-C9 76° | 1.20
- 3: C1-C2-C3-C4 -66°; C2-C3-C4-O5 -44°; C3-C4-N6-C7 178°; C4-N6-C7-C8 178°; N6-C7-C8-C9 -88° | 3.01
- 4: C1-C2-C3-C4 -60°; C2-C3-C4-O5 99°; C3-C4-N6-C7 168°; C4-N6-C7-C8 -87°; N6-C7-C8-C9 -101° | 3.40
- 5: C1-C2-C3-C4 180°; C2-C3-C4-O5 -9°; C3-C4-N6-C7 171°; C4-N6-C7-C8 -87°; N6-C7-C8-C9 77° | 4.08